# Tautomeric equilibria (computed, gas phase, 298.15 K, from a machine-learned potential, ±1.7 kJ/mol)

| tautomer A | tautomer B | ΔH (A to B) (kJ/mol) | ΔG (A to B) (kJ/mol) |
| --- | --- | --- | --- |
| C=C(O)C#N | CC(=O)C#N | -34.4 | -36.1 |
| C#CC1C=C(O)C(O)O1 | C#CC1CC(O)C(=O)O1 | -91.1 | -89.7 |
| C#CC1CC(O)=C(O)O1 | C#CC1CC(O)C(=O)O1 | -113.3 | -110.0 |
| C#CC1CC(=O)C(O)O1 | C#CC1CC(O)C(=O)O1 | -56.8 | -55.3 |
| CN1CCC(N)C=C1O | CN1CCC(N)CC1=O | -97.8 | -99.1 |